## Conformers, computed (isolated molecules, atoms numbered as in the SMILES, hydrogens last, ±0.4 kJ/mol)

### CC[C@@H](N)O[C@H](Cl)[C@@](C)(OC)c1c(C)ccnc1NC(C)=O

| conformer | shape | relative energy (kJ/mol) |
| --- | --- | --- |
| 1 | C1-C2-C3-N4 178°; C2-C3-N4-H29 180°; C2-C3-O5-C6 150°; C3-O5-C6-Cl7 -93°; O5-C6-C8-C9 180°; hydrogen bond N4-H···O22 2.22 Å; hydrogen bond N19-H···O10 1.82 Å | 0.0 |
| 2 | C1-C2-C3-N4 64°; C2-C3-N4-H29 -88°; C2-C3-O5-C6 -170°; C3-O5-C6-Cl7 -79°; O5-C6-C8-C9 75°; hydrogen bond N19-H···O10 1.91 Å | 12.7 |
| 3 | C1-C2-C3-N4 177°; C2-C3-N4-H29 64°; C2-C3-O5-C6 163°; C3-O5-C6-Cl7 -83°; O5-C6-C8-C9 60° | 18.9 |
| 4 | C1-C2-C3-N4 64°; C2-C3-N4-H29 -91°; C2-C3-O5-C6 172°; C3-O5-C6-Cl7 -77°; O5-C6-C8-C9 -52°; hydrogen bond N19-H···O10 1.89 Å | 20.4 |
| 5 | C1-C2-C3-N4 176°; C2-C3-N4-H29 66°; C2-C3-O5-C6 170°; C3-O5-C6-Cl7 -79°; O5-C6-C8-C9 64° | 31.6 |

### CC[C@@H](N)O[C@H](Cl)[C@](C)(OC)c1c(C)ccnc1NC(C)=O

| conformer | shape | relative energy (kJ/mol) |
| --- | --- | --- |
| 1 | C1-C2-C3-N4 178°; C2-C3-N4-H29 58°; C2-C3-O5-C6 -168°; C3-O5-C6-Cl7 -53°; O5-C6-C8-C9 -169°; hydrogen bond N19-H···O10 1.81 Å | 0.0 |
| 2 | C1-C2-C3-N4 65°; C2-C3-N4-H29 -79°; C2-C3-O5-C6 165°; C3-O5-C6-Cl7 -87°; O5-C6-C8-C9 160°; hydrogen bond N4-H···O22 2.22 Å; hydrogen bond N19-H···O10 1.83 Å | 1.3 |
| 3 | C1-C2-C3-N4 65°; C2-C3-N4-H29 60°; C2-C3-O5-C6 76°; C3-O5-C6-Cl7 -105°; O5-C6-C8-C9 53° | 9.5 |
| 4 | C1-C2-C3-N4 -61°; C2-C3-N4-H29 56°; C2-C3-O5-C6 129°; C3-O5-C6-Cl7 -126°; O5-C6-C8-C9 51° | 13.6 |
| 5 | C1-C2-C3-N4 173°; C2-C3-N4-H29 60°; C2-C3-O5-C6 162°; C3-O5-C6-Cl7 79°; O5-C6-C8-C9 80° | 22.1 |

### C#CCCN(C=O)CC(=O)OC

| conformer | shape | relative energy (kJ/mol) |
| --- | --- | --- |
| 1 | C2-C3-C4-N5 62°; C3-C4-N5-C6 80°; C4-N5-C6-O7 -2°; C4-N5-C8-C9 -70°; N5-C8-C9-O10 -1° | 0.0 |
| 2 | C2-C3-C4-N5 76°; C3-C4-N5-C6 110°; C4-N5-C6-O7 -177°; C4-N5-C8-C9 92°; N5-C8-C9-O10 2° | 0.3 |
| 3 | C2-C3-C4-N5 179°; C3-C4-N5-C6 117°; C4-N5-C6-O7 171°; C4-N5-C8-C9 -79°; N5-C8-C9-O10 5° | 2.3 |
| 4 | C2-C3-C4-N5 74°; C3-C4-N5-C6 91°; C4-N5-C6-O7 1°; C4-N5-C8-C9 91°; N5-C8-C9-O10 -165° | 2.6 |
| 5 | C2-C3-C4-N5 63°; C3-C4-N5-C6 80°; C4-N5-C6-O7 -2°; C4-N5-C8-C9 -73°; N5-C8-C9-O10 174° | 3.6 |

### CCO[C@@H]1CCS[C@@]2(CNc3conc3C#N)[C@H]1[C@@H](C)[C@H]1CC[C@@H]12

| conformer | shape | relative energy (kJ/mol) |
| --- | --- | --- |
| 1 | C1-C2-O3-C4 -174°; C2-O3-C4-C5 -77°; S7-C8-C9-N10 -67°; C8-C9-N10-C11 175°; C9-N10-C11-C12 16°; O3 on C4 equatorial; C9 on C8 axial; C24 on C8 equatorial; C19 on C18 equatorial | 0.0 |
| 2 | C1-C2-O3-C4 -84°; C2-O3-C4-C5 -88°; S7-C8-C9-N10 -66°; C8-C9-N10-C11 178°; C9-N10-C11-C12 18°; O3 on C4 equatorial; C9 on C8 axial; C24 on C8 equatorial; C19 on C18 equatorial | 4.1 |
| 3 | C1-C2-O3-C4 -179°; C2-O3-C4-C5 -81°; S7-C8-C9-N10 -62°; C8-C9-N10-C11 -179°; C9-N10-C11-C12 15° | 10.4 |